# Effects of one substituent, computed (isolated molecules, 298.15 K, from a machine-learned potential, ±2 kJ/mol)

## Bond dissociation enthalpy

substituent: molecule; product; bond dissociation enthalpy (kJ/mol)
trifluoromethyl: CC(=O)OCC(C)C(F)(F)F; [CH2]C(COC(C)=O)C(F)(F)F + [H]; 430
mercapto: CC(=O)OCC(C)S; [CH2]C(S)COC(C)=O + [H]; 426
acetoxy: CC(=O)OCC(C)OC(C)=O; [CH2]C(COC(C)=O)OC(C)=O + [H]; 431
dimethylamino: CC(=O)OCC(C)N(C)C; [CH2]C(COC(C)=O)N(C)C + [H]; 424
azidocarbonyl: CC(=O)OCC(C)C(=O)N=[N+]=[N-]; [CH2]C(COC(C)=O)C(=O)N=[N+]=[N-] + [H]; 429
vinyl: C=CC(C)COC(C)=O; [CH2]C(C=C)COC(C)=O + [H]; 427
nitrooxy: CC(=O)OCC(C)O[N+](=O)[O-]; [CH2]C(COC(C)=O)O[N+](=O)[O-] + [H]; 432
nitrosooxy: CC(=O)OCC(C)ON=O; [CH2]C(COC(C)=O)ON=O + [H]; 431
fluoro: CC(=O)OCC(C)F; [CH2]C(F)COC(C)=O + [H]; 432
nitroamino: CC(=O)OCC(C)N[N+](=O)[O-]; [CH2]C(COC(C)=O)N[N+](=O)[O-] + [H]; 431
H: CCCOC(C)=O; [CH2]CCOC(C)=O + [H]; 426
dimethylphosphoryl: CC(=O)OCC(C)P(C)(C)=O; [CH2]C(COC(C)=O)P(C)(C)=O + [H]; 422
ethynyl: C#CC(C)COC(C)=O; C#CC([CH2])COC(C)=O + [H]; 430
methylthio: CSC(C)COC(C)=O; [CH2]C(COC(C)=O)SC + [H]; 425
tert-butyl: CC(=O)OCC(C)C(C)(C)C; [CH2]C(COC(C)=O)C(C)(C)C + [H]; 424
hydroxy: CC(=O)OCC(C)O; [CH2]C(O)COC(C)=O + [H]; 431
hydroxymethyl: CC(=O)OCC(C)CO; [CH2]C(CO)COC(C)=O + [H]; 429
isopropyl: CC(=O)OCC(C)C(C)C; [CH2]C(COC(C)=O)C(C)C + [H]; 425
benzyl: CC(=O)OCC(C)Cc1ccccc1; [CH2]C(COC(C)=O)Cc1ccccc1 + [H]; 426
phenyl: CC(=O)OCC(C)c1ccccc1; [CH2]C(COC(C)=O)c1ccccc1 + [H]; 424
carboxy: CC(=O)OCC(C)C(=O)O; [CH2]C(COC(C)=O)C(=O)O + [H]; 429
methyl: CC(=O)OCC(C)C; [CH2]C(C)COC(C)=O + [H]; 426
bromo: CC(=O)OCC(C)Br; [CH2]C(Br)COC(C)=O + [H]; 418
methoxy: COC(C)COC(C)=O; [CH2]C(COC(C)=O)OC + [H]; 429
methylsulfonyl: CC(=O)OCC(C)S(C)(=O)=O; [CH2]C(COC(C)=O)S(C)(=O)=O + [H]; 424
amino: CC(=O)OCC(C)N; [CH2]C(N)COC(C)=O + [H]; 429
peroxycarboxy: CC(=O)OCC(C)C(=O)OO; [CH2]C(COC(C)=O)C(=O)OO + [H]; 431
aminomethyl: CC(=O)OCC(C)CN; [CH2]C(CN)COC(C)=O + [H]; 426
chloro: CC(=O)OCC(C)Cl; [CH2]C(Cl)COC(C)=O + [H]; 426
nitro: CC(=O)OCC(C)[N+](=O)[O-]; [CH2]C(COC(C)=O)[N+](=O)[O-] + [H]; 431
carbamoyl: CC(=O)OCC(C)C(N)=O; [CH2]C(COC(C)=O)C(N)=O + [H]; 429
cyano: CC(=O)OCC(C)C#N; [CH2]C(C#N)COC(C)=O + [H]; 431
cyclopropyl: CC(=O)OCC(C)C1CC1; [CH2]C(COC(C)=O)C1CC1 + [H]; 426
acetyl: CC(=O)OCC(C)C(C)=O; [CH2]C(COC(C)=O)C(C)=O + [H]; 427
formyl: CC(=O)OCC(C)C=O; [CH2]C(C=O)COC(C)=O + [H]; 427
methoxycarbonyl: COC(=O)C(C)COC(C)=O; [CH2]C(COC(C)=O)C(=O)OC + [H]; 428
ethyl: CCC(C)COC(C)=O; [CH2]C(CC)COC(C)=O + [H]; 427

cyclopropyl: N#Cc1cccc2cc(C3CC3)[nH]c12; N#Cc1c[c]cc2cc(C3CC3)[nH]c12 + [H]; 475
methoxycarbonyl: COC(=O)c1cc2cccc(C#N)c2[nH]1; COC(=O)c1cc2c[c]cc(C#N)c2[nH]1 + [H]; 476
carboxy: N#Cc1cccc2cc(C(=O)O)[nH]c12; N#Cc1c[c]cc2cc(C(=O)O)[nH]c12 + [H]; 477
methylthio: CSc1cc2cccc(C#N)c2[nH]1; CSc1cc2c[c]cc(C#N)c2[nH]1 + [H]; 475
methoxy: COc1cc2cccc(C#N)c2[nH]1; COc1cc2c[c]cc(C#N)c2[nH]1 + [H]; 475
acetoxy: CC(=O)Oc1cc2cccc(C#N)c2[nH]1; CC(=O)Oc1cc2c[c]cc(C#N)c2[nH]1 + [H]; 475
methylsulfonyl: CS(=O)(=O)c1cc2cccc(C#N)c2[nH]1; CS(=O)(=O)c1cc2c[c]cc(C#N)c2[nH]1 + [H]; 477
vinyl: C=Cc1cc2cccc(C#N)c2[nH]1; C=Cc1cc2c[c]cc(C#N)c2[nH]1 + [H]; 476
phenyl: N#Cc1cccc2cc(-c3ccccc3)[nH]c12; N#Cc1c[c]cc2cc(-c3ccccc3)[nH]c12 + [H]; 475
H: N#Cc1cccc2cc[nH]c12; N#Cc1c[c]cc2cc[nH]c12 + [H]; 476
nitro: N#Cc1cccc2cc([N+](=O)[O-])[nH]c12; N#Cc1c[c]cc2cc([N+](=O)[O-])[nH]c12 + [H]; 477
aminomethyl: N#Cc1cccc2cc(CN)[nH]c12; N#Cc1c[c]cc2cc(CN)[nH]c12 + [H]; 475
ethynyl: C#Cc1cc2cccc(C#N)c2[nH]1; C#Cc1cc2c[c]cc(C#N)c2[nH]1 + [H]; 476
cyano: N#Cc1cc2cccc(C#N)c2[nH]1; N#Cc1cc2c[c]cc(C#N)c2[nH]1 + [H]; 477
methyl: Cc1cc2cccc(C#N)c2[nH]1; Cc1cc2c[c]cc(C#N)c2[nH]1 + [H]; 475
ethyl: CCc1cc2cccc(C#N)c2[nH]1; CCc1cc2c[c]cc(C#N)c2[nH]1 + [H]; 475
dimethylamino: CN(C)c1cc2cccc(C#N)c2[nH]1; CN(C)c1cc2c[c]cc(C#N)c2[nH]1 + [H]; 475
mercapto: N#Cc1cccc2cc(S)[nH]c12; N#Cc1c[c]cc2cc(S)[nH]c12 + [H]; 476
fluoro: N#Cc1cccc2cc(F)[nH]c12; N#Cc1c[c]cc2cc(F)[nH]c12 + [H]; 476
hydroxymethyl: N#Cc1cccc2cc(CO)[nH]c12; N#Cc1c[c]cc2cc(CO)[nH]c12 + [H]; 476
chloro: N#Cc1cccc2cc(Cl)[nH]c12; N#Cc1c[c]cc2cc(Cl)[nH]c12 + [H]; 476
benzyl: N#Cc1cccc2cc(Cc3ccccc3)[nH]c12; N#Cc1c[c]cc2cc(Cc3ccccc3)[nH]c12 + [H]; 475
bromo: N#Cc1cccc2cc(Br)[nH]c12; N#Cc1c[c]cc2cc(Br)[nH]c12 + [H]; 476
acetyl: CC(=O)c1cc2cccc(C#N)c2[nH]1; CC(=O)c1cc2c[c]cc(C#N)c2[nH]1 + [H]; 476
isopropyl: CC(C)c1cc2cccc(C#N)c2[nH]1; CC(C)c1cc2c[c]cc(C#N)c2[nH]1 + [H]; 475
hydroxy: N#Cc1cccc2cc(O)[nH]c12; N#Cc1c[c]cc2cc(O)[nH]c12 + [H]; 475
acetamido: CC(=O)Nc1cc2cccc(C#N)c2[nH]1; CC(=O)Nc1cc2c[c]cc(C#N)c2[nH]1 + [H]; 475
trifluoromethyl: N#Cc1cccc2cc(C(F)(F)F)[nH]c12; N#Cc1c[c]cc2cc(C(F)(F)F)[nH]c12 + [H]; 477
tert-butyl: CC(C)(C)c1cc2cccc(C#N)c2[nH]1; CC(C)(C)c1cc2c[c]cc(C#N)c2[nH]1 + [H]; 475
amino: N#Cc1cccc2cc(N)[nH]c12; N#Cc1c[c]cc2cc(N)[nH]c12 + [H]; 475
formyl: N#Cc1cccc2cc(C=O)[nH]c12; N#Cc1c[c]cc2cc(C=O)[nH]c12 + [H]; 477

## Deprotonation enthalpy

substituent: molecule; product; deprotonation enthalpy (kJ/mol)
trifluoromethyl: O=CCNC(=O)OCC(F)(F)F; O=CC[N-]C(=O)OCC(F)(F)F; 1438
bromo: O=CCNC(=O)OCBr; O=CC[N-]C(=O)OCBr; 1441
mercapto: O=CCNC(=O)OCS; O=CC[N-]C(=O)OCS; 1447
formyl: O=CCNC(=O)OCC=O; O=CC[N-]C(=O)OCC=O; 1435
amino: NCOC(=O)NCC=O; NCOC(=O)[N-]CC=O; 1470
vinyl: C=CCOC(=O)NCC=O; C=CCOC(=O)[N-]CC=O; 1466
methoxycarbonyl: COC(=O)COC(=O)NCC=O; COC(=O)COC(=O)[N-]CC=O; 1451
ethyl: CCCOC(=O)NCC=O; CCCOC(=O)[N-]CC=O; 1471
fluoro: O=CCNC(=O)OCF; O=CC[N-]C(=O)OCF; 1439
isopropyl: CC(C)COC(=O)NCC=O; CC(C)COC(=O)[N-]CC=O; 1469
acetamido: CC(=O)NCOC(=O)NCC=O; CC(=O)NCOC(=O)[N-]CC=O; 1435
nitro: O=CCNC(=O)OC[N+](=O)[O-]; O=CC[N-]C(=O)OC[N+](=O)[O-]; 1420
hydroxymethyl: O=CCNC(=O)OCCO; O=CC[N-]C(=O)OCCO; 1456
hydroxy: O=CCNC(=O)OCO; O=CC[N-]C(=O)OCO; 1445
acetyl: CC(=O)COC(=O)NCC=O; CC(=O)COC(=O)[N-]CC=O; 1438
acetoxy: CC(=O)OCOC(=O)NCC=O; CC(=O)OCOC(=O)[N-]CC=O; 1442
tert-butyl: CC(C)(C)COC(=O)NCC=O; CC(C)(C)COC(=O)[N-]CC=O; 1467
dimethylamino: CN(C)COC(=O)NCC=O; CN(C)COC(=O)[N-]CC=O; 1462
benzyl: O=CCNC(=O)OCCc1ccccc1; O=CC[N-]C(=O)OCCc1ccccc1; 1458
carbamoyl: NC(=O)COC(=O)NCC=O; NC(=O)COC(=O)[N-]CC=O; 1427
ethynyl: C#CCOC(=O)NCC=O; C#CCOC(=O)[N-]CC=O; 1457
cyclopropyl: O=CCNC(=O)OCC1CC1; O=CC[N-]C(=O)OCC1CC1; 1471
cyano: N#CCOC(=O)NCC=O; N#CCOC(=O)[N-]CC=O; 1426
aminomethyl: NCCOC(=O)NCC=O; NCCOC(=O)[N-]CC=O; 1462
carboxy: O=CCNC(=O)OCC(=O)O; O=CC[N-]C(=O)OCC(=O)O; 1413
phenyl: O=CCNC(=O)OCc1ccccc1; O=CC[N-]C(=O)OCc1ccccc1; 1462
H: COC(=O)NCC=O; COC(=O)[N-]CC=O; 1471
methoxy: COCOC(=O)NCC=O; COCOC(=O)[N-]CC=O; 1463
chloro: O=CCNC(=O)OCCl; O=CC[N-]C(=O)OCCl; 1441
methylsulfonyl: CS(=O)(=O)COC(=O)NCC=O; CS(=O)(=O)COC(=O)[N-]CC=O; 1409
methylthio: CSCOC(=O)NCC=O; CSCOC(=O)[N-]CC=O; 1446
methyl: CCOC(=O)NCC=O; CCOC(=O)[N-]CC=O; 1474